**Geometry, calculated (gas phase, Å, at the energy minimum)**

45
C14H21N5O4S
C -2.2565 2.1773 -0.1963
H 0.3719 1.3090 2.7685
S 2.4576 3.4624 2.4227
H -2.5571 1.1799 -2.6463
H -2.3929 -2.4562 -2.8122
O 3.1049 0.3820 0.2461
H 0.2390 4.1969 3.0602
O -1.6902 1.5641 -2.5003
C 2.5412 -2.0265 -0.0221
N 1.2732 -1.5951 -0.2201
H -2.5284 3.3901 -1.9618
N -0.9951 -4.4907 -0.5239
H -1.6439 0.1154 -0.2734
C 3.5624 -0.9709 0.3700
H 4.4023 -1.0684 -0.3099
H 1.0395 -0.6274 -0.0234
C -1.4256 1.0037 0.3156
H 0.8417 2.9741 4.2050
N -2.8922 -4.8743 -1.7816
H 3.8848 -1.1646 1.3897
O 2.4084 0.3337 2.3878
O 2.9196 -3.1760 -0.1465
C -1.8313 2.6415 -1.5793
N 0.0296 1.1966 0.2601
H -2.7404 -5.8275 -1.4962
H -2.1955 3.0223 0.4937
N 0.0711 2.2148 2.4187
H -0.8485 3.1118 -1.5422
H 2.4894 2.6990 0.1427
C 2.0711 2.3297 1.0762
H 0.2978 1.3479 -0.7074
C 0.7534 3.2445 3.1581
C -1.8321 -4.0436 -1.4580
H 0.6679 -4.0863 0.6228
C 0.2201 -2.4290 -0.6618
C 0.5194 2.3137 1.0460
H 0.1978 3.2930 0.6672
C -0.6485 -1.9765 -1.6539
H -1.6956 0.7879 1.3460
H -3.2423 -4.7874 -2.7195
C 0.0031 -3.6945 -0.1328
H -3.3049 1.8682 -0.2168
C 2.5510 0.9212 1.3473
C -1.6964 -2.7823 -2.0523
H -0.5008 -1.0036 -2.1065

Structure: Nc1ccc(NC(=O)COC(=O)[C@@H]2SCN[C@@H]2NCCCO)cn1